## Calculated conformers (isolated molecules, atoms numbered as in the SMILES, hydrogens last, ±0.1 kcal/mol)

### COCCOC(=N)CCCl

conformer: shape | ΔE (kcal/mol)
1: C1-O2-C3-C4 173°; O2-C3-C4-O5 -64°; C3-C4-O5-C6 -78°; C4-O5-C6-N7 -11°; O5-C6-C8-C9 -61° | 0.00
2: C1-O2-C3-C4 -179°; O2-C3-C4-O5 68°; C3-C4-O5-C6 -179°; C4-O5-C6-N7 -4°; O5-C6-C8-C9 -59° | 0.89
3: C1-O2-C3-C4 -179°; O2-C3-C4-O5 -175°; C3-C4-O5-C6 -83°; C4-O5-C6-N7 -3°; O5-C6-C8-C9 -55° | 1.26
4: C1-O2-C3-C4 176°; O2-C3-C4-O5 -71°; C3-C4-O5-C6 178°; C4-O5-C6-N7 2°; O5-C6-C8-C9 -60° | 1.30
5: C1-O2-C3-C4 75°; O2-C3-C4-O5 62°; C3-C4-O5-C6 -102°; C4-O5-C6-N7 -11°; O5-C6-C8-C9 -70° | 1.55

### CC(=O)O[C@H](CS)C(C)=O

1: C1-C2-O4-C5 -177°; C2-O4-C5-C6 -178°; O4-C5-C6-S7 65°; C5-C6-S7-H17 -62°; O4-C5-C8-C9 -149° | 0.00
2: C1-C2-O4-C5 178°; C2-O4-C5-C6 -80°; O4-C5-C6-S7 -60°; C5-C6-S7-H17 -77°; O4-C5-C8-C9 -23° | 0.27
3: C1-C2-O4-C5 -179°; C2-O4-C5-C6 -82°; O4-C5-C6-S7 -60°; C5-C6-S7-H17 67°; O4-C5-C8-C9 -1° | 0.31
4: C1-C2-O4-C5 180°; C2-O4-C5-C6 -154°; O4-C5-C6-S7 -66°; C5-C6-S7-H17 -84°; O4-C5-C8-C9 -3° | 0.44
5: C1-C2-O4-C5 179°; C2-O4-C5-C6 -84°; O4-C5-C6-S7 171°; C5-C6-S7-H17 74°; O4-C5-C8-C9 -62° | 0.70

### FC(F)(F)c1ccc(/C=C/CS)cc1

1: F1-C2-C5-C6 -38°; C7-C8-C9-C10 165°; C9-C10-C11-S12 -117°; C10-C11-S12-H21 58° | 0.00
2: F1-C2-C5-C6 -103°; C7-C8-C9-C10 -20°; C9-C10-C11-S12 -2°; C10-C11-S12-H21 -66° | 1.25
3: F1-C2-C5-C6 176°; C7-C8-C9-C10 164°; C9-C10-C11-S12 113°; C10-C11-S12-H21 67° | 1.27
4: F1-C2-C5-C6 -25°; C7-C8-C9-C10 13°; C9-C10-C11-S12 -113°; C10-C11-S12-H21 -163° | 1.28
5: F1-C2-C5-C6 24°; C7-C8-C9-C10 -19°; C9-C10-C11-S12 -4°; C10-C11-S12-H21 174° | 2.25